Reaction enthalpies from bond strengths, calculated (isolated molecules, 298.15 K, bond dissociation enthalpies in kJ/mol, ±2 kJ/mol)

3-chloromethylpyridine, ClCc1cccnc1 + hydrogen fluoride, F → Fc1ncccc1CCl + hydrogen, [H][H]: ΔH 57.1 kJ/mol
  broken: C-H in 3-chloromethylpyridine, ClCc1cccnc1 449.1, F-H in hydrogen fluoride, F 570.3
  formed: C-F in Fc1ncccc1CCl 526.9, H-H in hydrogen, [H][H] 435.4

CC(C)C(C)CCS + hydrogen fluoride, F → CC(C)C(C)CF + methanethiol, CS: ΔH 47.1 kJ/mol
  broken: C-C in CC(C)C(C)CCS 345.7, F-H in hydrogen fluoride, F 570.3
  formed: C-F in CC(C)C(C)CF 472.2, C-H in methanethiol, CS 396.7

C=CC(OC=N)C(F)F + hydrogen bromide, Br → C=CBr + N=COCC(F)F: ΔH 31.4 kJ/mol
  broken: C-C in C=CC(OC=N)C(F)F 416.2, Br-H in hydrogen bromide, Br 364.7
  formed: C-Br in C=CBr 333.9, C-H in N=COCC(F)F 415.6